# Car of single atoms of C, H and N, C4H18N4, computed

Start (Å):
H (-4.43, 0.01, 0.00); H (-3.05, 0.11, 0.01); H (-1.83, -0.02, -0.02); H (-0.55, -0.04, -0.07); H (0.89, 0.01, 0.00); H (2.10, 0.10, -0.00); H (3.38, 0.04, -0.06); H (4.49, 0.19, -0.03); H (4.42, 1.52, 0.04); H (3.32, 1.76, 0.03); H (2.10, 1.92, 0.09); H (1.50, 3.13, -0.07); H (0.49, 3.60, 0.02); H (-0.76, 3.54, -0.07); H (-1.84, 3.34, -0.08); H (-2.61, 2.23, -0.03); H (-3.59, 1.81, -0.06); H (-4.44, 1.34, 0.03); C (-1.41, -1.37, 0.10); C (-3.90, -1.39, -0.07); C (-3.33, -2.39, 0.01); C (-2.14, -2.42, 0.00); N (3.80, -1.45, 0.08); N (1.45, -1.40, 0.04); N (2.03, -2.33, -0.02); N (3.27, -2.56, 0.14)

Relaxed: C4H2, HN2, 7 H2, N2 and H
Energy released: 29.9 eV, ±2%

Heated to 2200 K, 1.5 ps at each temperature: C4H2, 7 H2 (hydrogen), 2 N2 and 2 H